Acidities, computed (gas phase, 298.15 K, ±2 kJ/mol)

**C=CCCC(O)OC**

ion formed: atom; deprotonation enthalpy (kJ/mol)
C=CCCC([O-])OC: O; 1517

**C=CCCC(O)[Si](C)(C)C**

C=CCCC([O-])[Si](C)(C)C: O; 1534

**C=CCCC(O)c1ccc(C(F)(F)F)cc1**

C=CCCC([O-])c1ccc(C(F)(F)F)cc1: O; 1499

**CC#CC(O)CC(=O)O**

CC#CC(O)CC(=O)[O-]: O; 1395
CC#CC(O)[CH-]C(=O)O: C; 1503

**CC(=O)C(C)O**

[CH2-]C(=O)C(C)O: C; 1499
CC(=O)[C-](C)O: C; 1523
CC(=O)C(C)[O-]: O; 1538

**CC(=O)C(O)CC=O**

CC(=O)C(O)[CH-]C=O: C; 1441
[CH2-]C(=O)C(O)CC=O: C; 1465
CC(=O)[C-](O)CC=O: C; 1483
CC(=O)C([O-])CC=O: O; 1494

**CC(=O)C(O)CCCl**

[CH2-]C(=O)C(O)CCCl: C; 1479
CC(=O)[C-](O)CCCl: C; 1489
CC(=O)C([O-])CCCl: O; 1505

**CC(=O)C(O)CO**

[CH2-]C(=O)C(O)CO: C; 1475
CC(=O)C([O-])CO: O; 1488
CC(=O)C(O)C[O-]: O; 1489
CC(=O)[C-](O)CO: C; 1499

**CC(=O)C(O)Cc1ccccc1**

[CH2-]C(=O)C(O)Cc1ccccc1: C; 1484
CC(=O)[C-](O)Cc1ccccc1: C; 1503
CC(=O)C([O-])Cc1ccccc1: O; 1509

**CC(=O)CC(C)O**

[CH2-]C(=O)CC(C)O: C; 1492
CC(=O)[CH-]C(C)O: C; 1497
CC(=O)CC(C)[O-]: O; 1532

**CC(=O)CC(O)B(O)O**

CC(=O)[CH-]C(O)B(O)O: C; 1466
[CH2-]C(=O)CC(O)B(O)O: C; 1480
CC(=O)CC(O)B([O-])O: O; 1491

**CC(=O)CC(O)C(C)(C)C**

CC(=O)[CH-]C(O)C(C)(C)C: C; 1481
[CH2-]C(=O)CC(O)C(C)(C)C: C; 1485
CC(=O)CC([O-])C(C)(C)C: O; 1519